**Bond dissociation enthalpies of COC(CC(F)F)=NCCC#N (computed, isolated molecules, 298.15 K, ±0.02 eV)**

bond: radicals formed; bond dissociation enthalpy (eV)
C-C: [CH2]CN=C(CC(F)F)OC + [C]#N; 5.321
C-F: COC(C[CH]F)=NCCC#N + fluorine atom, [F]; 5.283
C-H: COC(C[C](F)F)=NCCC#N + hydrogen atom, [H]; 4.440
C-H: [CH2]OC(CC(F)F)=NCCC#N + hydrogen atom, [H]; 4.317
C-O: methoxy radical, C[O] + N#CCCN=[C]CC(F)F; 4.250
C-H: COC([CH]C(F)F)=NCCC#N + hydrogen atom, [H]; 4.210
C-C: CO[C]=NCCC#N + [CH2]C(F)F; 4.190
C-H: COC(CC(F)F)=NC[CH]C#N + hydrogen atom, [H]; 4.118
C-H: COC(CC(F)F)=N[CH]CC#N + hydrogen atom, [H]; 3.959
C-C: [CH2]C(=NCCC#N)OC + F[CH]F; 3.844
C-N: COC(=[N])CC(F)F + [CH2]CC#N; 3.619
C-O: methyl radical, [CH3] + N#CCCN=C([O])CC(F)F; 3.239
C-C: [CH2]N=C(CC(F)F)OC + [CH2]C#N; 3.215